Computed bond strengths (isolated molecules, 298.15 K, some bonds left out, from a machine-learned potential, ±0.5 kcal/mol)

**CN(C)C(N[Si](C)(C)C)C(=O)O**

{"bond": "C-N", "radicals_formed": "[CH3] + C[N]C(N[Si](C)(C)C)C(=O)O", "bond_dissociation_enthalpy_kcal_per_mol": 80.3}
{"bond": "C-N", "radicals_formed": "C[N]C + C[Si](C)(C)N[CH]C(=O)O", "bond_dissociation_enthalpy_kcal_per_mol": 61.1}
{"bond": "C-N", "radicals_formed": "CN(C)[CH]C(=O)O + C[Si](C)(C)[NH]", "bond_dissociation_enthalpy_kcal_per_mol": 76.6}
{"bond": "N-Si", "radicals_formed": "CN(C)C([NH])C(=O)O + C[Si](C)C", "bond_dissociation_enthalpy_kcal_per_mol": 105.5}
{"bond": "C-Si", "radicals_formed": "CN(C)C(N[Si](C)C)C(=O)O + [CH3]", "bond_dissociation_enthalpy_kcal_per_mol": 92.6}
{"bond": "C-C", "radicals_formed": "CN(C)[CH]N[Si](C)(C)C + O=[C]O", "bond_dissociation_enthalpy_kcal_per_mol": 84.5}
{"bond": "C-O", "radicals_formed": "CN(C)C([C]=O)N[Si](C)(C)C + [OH]", "bond_dissociation_enthalpy_kcal_per_mol": 109.0}
{"bond": "C-H", "radicals_formed": "[CH2]N(C)C(N[Si](C)(C)C)C(=O)O + [H]", "bond_dissociation_enthalpy_kcal_per_mol": 95.0}
{"bond": "C-H", "radicals_formed": "CN(C)[C](N[Si](C)(C)C)C(=O)O + [H]", "bond_dissociation_enthalpy_kcal_per_mol": 78.1}
{"bond": "N-H", "radicals_formed": "CN(C)C([N][Si](C)(C)C)C(=O)O + [H]", "bond_dissociation_enthalpy_kcal_per_mol": 103.3}
{"bond": "C-H", "radicals_formed": "[CH2][Si](C)(C)NC(C(=O)O)N(C)C + [H]", "bond_dissociation_enthalpy_kcal_per_mol": 101.5}

**CN(C)NC(B(O)O)C(=O)O**

{"bond": "C-N", "radicals_formed": "[CH3] + C[N]NC(B(O)O)C(=O)O", "bond_dissociation_enthalpy_kcal_per_mol": 65.8}
{"bond": "N-N", "radicals_formed": "C[N]C + [NH]C(B(O)O)C(=O)O", "bond_dissociation_enthalpy_kcal_per_mol": 60.3}
{"bond": "C-N", "radicals_formed": "CN(C)[NH] + O=C(O)[CH]B(O)O", "bond_dissociation_enthalpy_kcal_per_mol": 61.2}
{"bond": "C-B", "radicals_formed": "CN(C)N[CH]C(=O)O + O[B]O", "bond_dissociation_enthalpy_kcal_per_mol": 89.2}
{"bond": "B-O", "radicals_formed": "CN(C)NC([B]O)C(=O)O + [OH]", "bond_dissociation_enthalpy_kcal_per_mol": 151.1}
{"bond": "C-C", "radicals_formed": "CN(C)N[CH]B(O)O + O=[C]O", "bond_dissociation_enthalpy_kcal_per_mol": 80.4}
{"bond": "C-O", "radicals_formed": "CN(C)NC([C]=O)B(O)O + [OH]", "bond_dissociation_enthalpy_kcal_per_mol": 112.9}
{"bond": "C-H", "radicals_formed": "[CH2]N(C)NC(B(O)O)C(=O)O + [H]", "bond_dissociation_enthalpy_kcal_per_mol": 94.7}
{"bond": "N-H", "radicals_formed": "CN(C)[N]C(B(O)O)C(=O)O + [H]", "bond_dissociation_enthalpy_kcal_per_mol": 81.5}
{"bond": "C-H", "radicals_formed": "CN(C)N[C](B(O)O)C(=O)O + [H]", "bond_dissociation_enthalpy_kcal_per_mol": 75.5}
{"bond": "O-H", "radicals_formed": "CN(C)NC(B([O])O)C(=O)O + [H]", "bond_dissociation_enthalpy_kcal_per_mol": 117.3}
{"bond": "O-H", "radicals_formed": "CN(C)NC(B(O)O)C([O])=O + [H]", "bond_dissociation_enthalpy_kcal_per_mol": 115.6}

**CN(C)NC(Cl)C(=O)O**

{"bond": "C-N", "radicals_formed": "[CH3] + C[N]NC(Cl)C(=O)O", "bond_dissociation_enthalpy_kcal_per_mol": 66.2}
{"bond": "N-N", "radicals_formed": "C[N]C + [NH]C(Cl)C(=O)O", "bond_dissociation_enthalpy_kcal_per_mol": 66.6}
{"bond": "C-N", "radicals_formed": "CN(C)[NH] + O=C(O)[CH]Cl", "bond_dissociation_enthalpy_kcal_per_mol": 61.8}
{"bond": "C-Cl", "radicals_formed": "CN(C)N[CH]C(=O)O + [Cl]", "bond_dissociation_enthalpy_kcal_per_mol": 65.8}
{"bond": "C-C", "radicals_formed": "CN(C)N[CH]Cl + O=[C]O", "bond_dissociation_enthalpy_kcal_per_mol": 85.8}
{"bond": "C-O", "radicals_formed": "CN(C)NC(Cl)[C]=O + [OH]", "bond_dissociation_enthalpy_kcal_per_mol": 110.1}
{"bond": "C-H", "radicals_formed": "[CH2]N(C)NC(Cl)C(=O)O + [H]", "bond_dissociation_enthalpy_kcal_per_mol": 95.2}
{"bond": "N-H", "radicals_formed": "CN(C)[N]C(Cl)C(=O)O + [H]", "bond_dissociation_enthalpy_kcal_per_mol": 86.7}
{"bond": "C-H", "radicals_formed": "CN(C)N[C](Cl)C(=O)O + [H]", "bond_dissociation_enthalpy_kcal_per_mol": 87.1}

**COC(=O)C(NC=O)C(=O)O**

{"bond": "C-O", "radicals_formed": "[CH3] + [O]C(=O)C(NC=O)C(=O)O", "bond_dissociation_enthalpy_kcal_per_mol": 91.9}
{"bond": "C-O", "radicals_formed": "C[O] + O=[C]C(NC=O)C(=O)O", "bond_dissociation_enthalpy_kcal_per_mol": 103.1}
{"bond": "C-C", "radicals_formed": "CO[C]=O + O=CN[CH]C(=O)O", "bond_dissociation_enthalpy_kcal_per_mol": 75.3}
{"bond": "C-N", "radicals_formed": "COC(=O)[CH]C(=O)O + [NH]C=O", "bond_dissociation_enthalpy_kcal_per_mol": 89.6}
{"bond": "C-N", "radicals_formed": "COC(=O)C([NH])C(=O)O + [CH]=O", "bond_dissociation_enthalpy_kcal_per_mol": 100.2}
{"bond": "C-C", "radicals_formed": "COC(=O)[CH]NC=O + O=[C]O", "bond_dissociation_enthalpy_kcal_per_mol": 74.4}
{"bond": "C-O", "radicals_formed": "COC(=O)C([C]=O)NC=O + [OH]", "bond_dissociation_enthalpy_kcal_per_mol": 111.0}
{"bond": "C-H", "radicals_formed": "[CH2]OC(=O)C(NC=O)C(=O)O + [H]", "bond_dissociation_enthalpy_kcal_per_mol": 102.0}
{"bond": "C-H", "radicals_formed": "COC(=O)[C](NC=O)C(=O)O + [H]", "bond_dissociation_enthalpy_kcal_per_mol": 84.9}
{"bond": "N-H", "radicals_formed": "COC(=O)C([N]C=O)C(=O)O + [H]", "bond_dissociation_enthalpy_kcal_per_mol": 113.4}
{"bond": "C-H", "radicals_formed": "COC(=O)C(N[C]=O)C(=O)O + [H]", "bond_dissociation_enthalpy_kcal_per_mol": 97.0}
{"bond": "O-H", "radicals_formed": "COC(=O)C(NC=O)C([O])=O + [H]", "bond_dissociation_enthalpy_kcal_per_mol": 112.6}

**COC(=O)NC(C)C(=O)O**

{"bond": "C-O", "radicals_formed": "[CH3] + CC(NC([O])=O)C(=O)O", "bond_dissociation_enthalpy_kcal_per_mol": 88.1}
{"bond": "C-O", "radicals_formed": "C[O] + CC(N[C]=O)C(=O)O", "bond_dissociation_enthalpy_kcal_per_mol": 99.7}
{"bond": "C-N", "radicals_formed": "CO[C]=O + CC([NH])C(=O)O", "bond_dissociation_enthalpy_kcal_per_mol": 102.7}
{"bond": "C-N", "radicals_formed": "COC([NH])=O + C[CH]C(=O)O", "bond_dissociation_enthalpy_kcal_per_mol": 89.4}
{"bond": "C-C", "radicals_formed": "COC(=O)N[CH]C(=O)O + [CH3]", "bond_dissociation_enthalpy_kcal_per_mol": 74.3}
{"bond": "C-C", "radicals_formed": "C[CH]NC(=O)OC + O=[C]O", "bond_dissociation_enthalpy_kcal_per_mol": 86.3}
{"bond": "C-O", "radicals_formed": "COC(=O)NC(C)[C]=O + [OH]", "bond_dissociation_enthalpy_kcal_per_mol": 110.2}
{"bond": "C-H", "radicals_formed": "[CH2]OC(=O)NC(C)C(=O)O + [H]", "bond_dissociation_enthalpy_kcal_per_mol": 99.2}
{"bond": "N-H", "radicals_formed": "COC(=O)[N]C(C)C(=O)O + [H]", "bond_dissociation_enthalpy_kcal_per_mol": 109.8}
{"bond": "C-H", "radicals_formed": "COC(=O)N[C](C)C(=O)O + [H]", "bond_dissociation_enthalpy_kcal_per_mol": 83.1}
{"bond": "C-H", "radicals_formed": "[CH2]C(NC(=O)OC)C(=O)O + [H]", "bond_dissociation_enthalpy_kcal_per_mol": 103.6}
{"bond": "O-H", "radicals_formed": "COC(=O)NC(C)C([O])=O + [H]", "bond_dissociation_enthalpy_kcal_per_mol": 111.0}

**COC(N)C(=O)O**

{"bond": "C-O", "radicals_formed": "[CH3] + NC([O])C(=O)O", "bond_dissociation_enthalpy_kcal_per_mol": 85.2}
{"bond": "C-O", "radicals_formed": "C[O] + N[CH]C(=O)O", "bond_dissociation_enthalpy_kcal_per_mol": 68.3}
{"bond": "C-N", "radicals_formed": "CO[CH]C(=O)O + [NH2]", "bond_dissociation_enthalpy_kcal_per_mol": 78.6}
{"bond": "C-C", "radicals_formed": "CO[CH]N + O=[C]O", "bond_dissociation_enthalpy_kcal_per_mol": 85.0}
{"bond": "C-O", "radicals_formed": "COC(N)[C]=O + [OH]", "bond_dissociation_enthalpy_kcal_per_mol": 108.1}
{"bond": "C-H", "radicals_formed": "[CH2]OC(N)C(=O)O + [H]", "bond_dissociation_enthalpy_kcal_per_mol": 96.9}
{"bond": "C-H", "radicals_formed": "CO[C](N)C(=O)O + [H]", "bond_dissociation_enthalpy_kcal_per_mol": 81.1}
{"bond": "N-H", "radicals_formed": "COC([NH])C(=O)O + [H]", "bond_dissociation_enthalpy_kcal_per_mol": 101.0}
{"bond": "O-H", "radicals_formed": "COC(N)C([O])=O + [H]", "bond_dissociation_enthalpy_kcal_per_mol": 110.2}

**COCNC(CC#N)C(=O)O**

{"bond": "C-O", "radicals_formed": "[CH3] + N#CCC(NC[O])C(=O)O", "bond_dissociation_enthalpy_kcal_per_mol": 84.8}
{"bond": "C-O", "radicals_formed": "C[O] + [CH2]NC(CC#N)C(=O)O", "bond_dissociation_enthalpy_kcal_per_mol": 84.8}
{"bond": "C-N", "radicals_formed": "[CH2]OC + N#CCC([NH])C(=O)O", "bond_dissociation_enthalpy_kcal_per_mol": 86.2}
{"bond": "C-N", "radicals_formed": "COC[NH] + N#CC[CH]C(=O)O", "bond_dissociation_enthalpy_kcal_per_mol": 80.4}
{"bond": "C-C", "radicals_formed": "COCN[CH]C(=O)O + [CH2]C#N", "bond_dissociation_enthalpy_kcal_per_mol": 62.8}
{"bond": "C-C", "radicals_formed": "[CH2]C(NCOC)C(=O)O + [C]#N", "bond_dissociation_enthalpy_kcal_per_mol": 120.1}
{"bond": "C-C", "radicals_formed": "COCN[CH]CC#N + O=[C]O", "bond_dissociation_enthalpy_kcal_per_mol": 84.1}
{"bond": "C-O", "radicals_formed": "COCNC([C]=O)CC#N + [OH]", "bond_dissociation_enthalpy_kcal_per_mol": 109.4}
{"bond": "C-H", "radicals_formed": "[CH2]OCNC(CC#N)C(=O)O + [H]", "bond_dissociation_enthalpy_kcal_per_mol": 97.4}
{"bond": "C-H", "radicals_formed": "CO[CH]NC(CC#N)C(=O)O + [H]", "bond_dissociation_enthalpy_kcal_per_mol": 96.9}
{"bond": "N-H", "radicals_formed": "COC[N]C(CC#N)C(=O)O + [H]", "bond_dissociation_enthalpy_kcal_per_mol": 99.1}
{"bond": "C-H", "radicals_formed": "COCN[C](CC#N)C(=O)O + [H]", "bond_dissociation_enthalpy_kcal_per_mol": 80.6}
{"bond": "C-H", "radicals_formed": "COCNC([CH]C#N)C(=O)O + [H]", "bond_dissociation_enthalpy_kcal_per_mol": 95.5}
{"bond": "O-H", "radicals_formed": "COCNC(CC#N)C([O])=O + [H]", "bond_dissociation_enthalpy_kcal_per_mol": 111.5}

**COCNC(COC)C(=O)O**

{"bond": "C-O", "radicals_formed": "[CH3] + COCC(NC[O])C(=O)O", "bond_dissociation_enthalpy_kcal_per_mol": 82.2}
{"bond": "C-O", "radicals_formed": "C[O] + [CH2]NC(COC)C(=O)O", "bond_dissociation_enthalpy_kcal_per_mol": 83.4}
{"bond": "C-N", "radicals_formed": "[CH2]OC + COCC([NH])C(=O)O", "bond_dissociation_enthalpy_kcal_per_mol": 83.4}
{"bond": "C-N", "radicals_formed": "COC[NH] + COC[CH]C(=O)O", "bond_dissociation_enthalpy_kcal_per_mol": 78.8}
{"bond": "C-C", "radicals_formed": "COCN[CH]C(=O)O + [CH2]OC", "bond_dissociation_enthalpy_kcal_per_mol": 66.1}
{"bond": "C-O", "radicals_formed": "[CH2]C(NCOC)C(=O)O + C[O]", "bond_dissociation_enthalpy_kcal_per_mol": 85.0}
{"bond": "C-O", "radicals_formed": "COCNC(C[O])C(=O)O + [CH3]", "bond_dissociation_enthalpy_kcal_per_mol": 82.1}
{"bond": "C-O", "radicals_formed": "COCNC([C]=O)COC + [OH]", "bond_dissociation_enthalpy_kcal_per_mol": 108.9}
{"bond": "C-H", "radicals_formed": "[CH2]OCNC(COC)C(=O)O + [H]", "bond_dissociation_enthalpy_kcal_per_mol": 95.6}
{"bond": "C-H", "radicals_formed": "CO[CH]NC(COC)C(=O)O + [H]", "bond_dissociation_enthalpy_kcal_per_mol": 94.6}
{"bond": "N-H", "radicals_formed": "COC[N]C(COC)C(=O)O + [H]", "bond_dissociation_enthalpy_kcal_per_mol": 98.2}
{"bond": "C-H", "radicals_formed": "COCN[C](COC)C(=O)O + [H]", "bond_dissociation_enthalpy_kcal_per_mol": 82.6}
{"bond": "C-H", "radicals_formed": "CO[CH]C(NCOC)C(=O)O + [H]", "bond_dissociation_enthalpy_kcal_per_mol": 95.5}
{"bond": "C-H", "radicals_formed": "[CH2]OCC(NCOC)C(=O)O + [H]", "bond_dissociation_enthalpy_kcal_per_mol": 96.6}